# Heats of reaction (computed, isolated molecules, 298.15 K, from a machine-learned potential, ±0.8 kcal/mol)

| reaction | ΔH (kcal/mol) |
| --- | --- |
| NCCC(N)CF + ClCl = NCCC(N)C(F)Cl + Cl | -31.7 |
| NCCC(N)CF + C = CC(N)CCN + CF | 6.3 |
| NCCC(N)Oc1ccccc1 + ClCl = NCC(Cl)C(N)Oc1ccccc1 + Cl | -30.3 |
| NCCC(N)Oc1ccccc1 + C = CCCN + NCOc1ccccc1 | 7.4 |
| NCCc1ccc(F)cc1 + ClCl = NC(Cl)Cc1ccc(F)cc1 + Cl | -36.0 |
| NCCc1ccc(F)cc1 + C = CCN + Cc1ccc(F)cc1 | 3.6 |
| NCCc1cccs1 + O[N+](=O)[O-] = NCCc1sccc1[N+](=O)[O-] + O | -28.9 |
| NCCc1cccs1 + ClCl = NCC(Cl)c1cccs1 + Cl | -29.6 |
| Nc1ccc(C(N)CC2CC2)cc1 + ClCl = Nc1ccc(C(N)CC2CC2)c(Cl)c1 + Cl | -29.5 |
| Nc1ccc(C(N)CC2CC2)cc1 + C = Cc1ccc(N)cc1 + NCCC1CC1 | 6.3 |
| Nc1ccc(C(N)CC2CCC2)cc1 + [H][H] = CCCCCC(N)c1ccc(N)cc1 | -33.0 |
| Nc1ccc(C(N)CC2CCC2)cc1 + ClCl = Nc1ccc(C(N)CC2CCC2)c(Cl)c1 + Cl | -29.1 |
| Nc1ccc(CC(N)c2ccccc2)cc1 + O[N+](=O)[O-] = Nc1ccc(CC(N)c2ccc([N+](=O)[O-])cc2)cc1 + O | -31.4 |
| Nc1ccc(CC(N)c2ccccc2)cc1 + C = CCc1ccc(N)cc1 + NCc1ccccc1 | 7.9 |
| Nc1ccc(CC(N)c2ccco2)cc1 + O[N+](=O)[O-] = Nc1ccc(CC(N)c2ccco2)cc1[N+](=O)[O-] + O | -32.8 |
| Nc1ccc(CC(N)c2ccco2)cc1 + ClCl = Nc1ccc(CC(N)c2occc2Cl)cc1 + Cl | -26.4 |